Calculated tautomers (isolated molecules, 298.15 K, ±1.2 to 3 kJ/mol)

tautomer A: tautomer B | ΔH (A to B) (kJ/mol) | ΔG (A to B) (kJ/mol)
- S=c1nn[nH]s1: Sc1nnns1 | -53 | -52
- S=c1[nH]nns1: Sc1nnns1 | 9 | 8
- N=C(O)c1cccc(NC(=O)CS)c1: NC(=O)c1cccc(NC(=O)CS)c1 | -50 | -51
- NC(=O)c1cccc(N=C(O)CS)c1: NC(=O)c1cccc(NC(=O)CS)c1 | -50 | -51
- N=C(O)c1cccc(N=C(O)CS)c1: NC(=O)c1cccc(NC(=O)CS)c1 | -101 | -103
- N=C(O)c1cccc(NC(O)C=S)c1: NC(=O)c1cccc(NC(=O)CS)c1 | -168 | -170
- CS(=O)(=O)CSSC=C(O)O: CS(=O)(=O)CSSCC(=O)O | -62 | -63
- CC(C)c1cccc(C(O)=CC2CC2)c1: CC(C)c1cccc(C(=O)CC2CC2)c1 | -38 | -39